**Calculated addition of water to the C≡N bond with O by substituent (gas phase, 298.15 K, from a machine-learned potential, ±0.5 kcal/mol)**

substituent: molecule | product | reaction enthalpy (kcal/mol)
- hydroxy: N#CC(O)CCN | NCCC(O)C(N)=O | -22.3
- ethynyl: C#CC(C#N)CCN | C#CC(CCN)C(N)=O | -21.3
- amino: N#CC(N)CCN | NCCC(N)C(N)=O | -20.3
- acetyl: CC(=O)C(C#N)CCN | CC(=O)C(CCN)C(N)=O | -19.1
- methyl: CC(C#N)CCN | CC(CCN)C(N)=O | -18.3
- 2-hydroxyethyl: N#CC(CCN)CCO | NCCC(CCO)C(N)=O | -18.0
- H: N#CCCCN | NCCCC(N)=O | -17.6
- vinyl: C=CC(C#N)CCN | C=CC(CCN)C(N)=O | -17.2